## Deprotonation enthalpies (calculated, gas phase, 298.15 K, ±0.02 eV)

### Nc1coc(Cl)n1

ion formed: atom | deprotonation enthalpy (eV)
[NH-]c1coc(Cl)n1: N | 15.749

### CON1CCC(CN)C1

CON1CCC(C[NH-])C1: N | 16.935